Torsional profiles (computed, gas phase, the rest relaxed at each angle, atoms numbered as in the SMILES, hydrogens last, machine-learned potential, ±0.1 kcal/mol)

COC/C=C(/C)F

C1-O2-C3-C4 angle (degrees)	energy (kcal/mol)
-120	2.5
-60	0.3
0	5.4
60	0.3
120	2.5
180	0.3

C#C[C@@H]1N[C@@H]1C1CCC1

N4-C5-C6-C7 angle (degrees)	energy (kcal/mol)
-120	3.0
-60	3.5
0	4.2
60	1.8
120	2.0
180	0.1